Reaction enthalpies from bond strengths, calculated (gas phase, 298.15 K, bond dissociation enthalpies in kcal/mol, from a machine-learned potential, ±0.5 kcal/mol)

C=CCC(C)(C)O + Br -> C=CBr + CC(C)(C)O
Broken: C-C in C=CCC(C)(C)O 102.0, Br-H in Br 87.2
Formed: C-Br in C=CBr 79.8, C-H in CC(C)(C)O 102.5
ΔH = 189.2 - 182.3 = 6.9 kcal/mol

Nc1cc(Cl)ccn1 + F -> Nc1cc(Cl)cc(F)n1 + [H][H]
Broken: C-H in Nc1cc(Cl)ccn1 107.7, F-H in F 136.3
Formed: C-F in Nc1cc(Cl)cc(F)n1 126.4, H-H in [H][H] 104.1
ΔH = 244.0 - 230.5 = 13.5 kcal/mol

Nc1ccn[nH]1 + O -> Oc1ccn[nH]1 + N
Broken: C-N in Nc1ccn[nH]1 108.6, O-H in O 118.6
Formed: C-O in Oc1ccn[nH]1 115.6, N-H in N 107.2
ΔH = 227.2 - 222.8 = 4.4 kcal/mol

CC#CCC(=O)CO + F -> O=C(CO)CF + C#CC
Broken: C-C in CC#CCC(=O)CO 117.7, F-H in F 136.3
Formed: C-F in O=C(CO)CF 103.6, C-H in C#CC 133.4
ΔH = 254.0 - 237.0 = 17.0 kcal/mol

NC(=O)CC(N)CF + Cl -> NC(Cl)CF + CC(N)=O
Broken: C-C in NC(=O)CC(N)CF 80.5, Cl-H in Cl 103.0
Formed: C-Cl in NC(Cl)CF 79.5, C-H in CC(N)=O 98.5
ΔH = 183.5 - 178.0 = 5.5 kcal/mol

NCC1CC1C=O + O -> NCC1C(O)C1C=O + [H][H]
Broken: C-H in NCC1CC1C=O 109.6, O-H in O 118.6
Formed: C-O in NCC1C(O)C1C=O 105.2, H-H in [H][H] 104.1
ΔH = 228.2 - 209.3 = 18.9 kcal/mol